Calculated positions (Å) and forces (eV/Å, ±0.009), distorted molecules. Atoms in the order of the SMILES, hydrogens last

F/C=C\c1ccc(F)cc1

Energy above the relaxed shape: 1.178 eV

{"atoms": ["F", "C", "C", "C", "C", "C", "C", "F", "C", "C", "H", "H", "H", "H", "H", "H"],
 "positions": [[-0.108, -1.949, -2.501], [-1.04, -2.155, -1.583], [-1.143, -1.55, -0.443], [-0.317, -0.385, -0.048], [0.755, 0.056, -0.726], [1.494, 1.306, -0.265], [1.072, 1.794, 0.925], [1.844, 2.802, 1.427], [-0.013, 1.306, 1.684], [-0.664, 0.249, 1.156], [-1.696, -3.017, -1.865], [-1.883, -1.736, 0.18], [1.046, -0.316, -1.638], [2.256, 1.634, -0.765], [-0.185, 1.778, 2.627], [-1.527, -0.168, 1.752]],
 "forces": [[0.403, 0.348, -0.276], [-1.479, -3.175, -1.563], [3.718, 3.232, -1.204], [-0.996, -0.995, 0.843], [2.224, 4.662, 1.234], [-6.233, -5.587, 1.73], [0.906, 0.841, 0.476], [-0.692, -0.094, 0.243], [1.791, 1.021, -0.8], [-2.272, -1.261, 1.377], [0.629, 0.976, 0.216], [-3.372, -1.338, 2.527], [0.62, -0.99, -1.716], [4.208, 1.944, -2.657], [-0.433, -0.014, 0.37], [0.978, 0.43, -0.801]]}

NC(=O)/C=C\c1cccc(S)c1

Energy above the relaxed shape: 3.591 eV

{"atoms": ["N", "C", "O", "C", "C", "C", "C", "C", "C", "C", "S", "C", "H", "H", "H", "H", "H", "H", "H", "H", "H"],
 "positions": [[1.048, 2.406, 0.407], [1.056, 1.845, 1.722], [1.917, 1.663, 2.442], [-0.329, 1.292, 2.184], [-1.062, 0.279, 1.508], [-0.78, -0.321, 0.312], [-1.899, -0.634, -0.688], [-1.593, -1.215, -1.931], [-0.126, -1.701, -2.179], [0.732, -1.407, -1.2], [2.46, -1.962, -1.745], [0.46, -0.737, 0.034], [1.893, 2.62, 0.205], [0.203, 2.243, -0.328], [-0.676, 1.562, 3.139], [-2.043, 0.039, 1.938], [-2.88, -0.265, -0.546], [-2.361, -1.369, -2.673], [-0.129, -2.018, -3.103], [2.917, -1.681, -0.546], [1.111, -0.628, 0.75]],
 "forces": [[-8.485, -2.685, 2.269], [-8.375, -0.43, -4.923], [6.232, 0.014, 3.553], [-0.65, -2.378, -3.246], [-0.336, 4.268, 4.622], [-2.914, -1.984, -4.633], [3.043, -0.029, -0.64], [2.942, -0.285, 2.261], [-6.825, 3.766, 4.454], [3.28, -0.799, -0.71], [-1.625, 0.706, 0.911], [-2.049, -1.752, -4.839], [6.691, 1.945, -2.921], [3.278, 0.521, 2.791], [-0.235, 0.527, 1.012], [0.466, 0.05, 0.118], [-0.808, 0.28, 0.534], [0.05, -0.062, -0.084], [1.6, -2.139, -4.4], [0.725, 0.004, 0.491], [3.996, 0.463, 3.381]]}